**Reaction enthalpies from bond strengths, computed (isolated molecules, 298.15 K, bond dissociation enthalpies in kJ/mol, ±2 kJ/mol)**

Cc1ccc([N+](=O)[O-])cc1 + Cl -> Cc1ccc([N+](=O)[O-])c(Cl)c1 + [H][H]
Broken: C-H in Cc1ccc([N+](=O)[O-])cc1 482.7, Cl-H in Cl 431.1
Formed: C-Cl in Cc1ccc([N+](=O)[O-])c(Cl)c1 386.6, H-H in [H][H] 435.4
ΔH = 913.8 - 822.0 = 91.8 kJ/mol